Distorted molecules: calculated positions (Å), relaxed positions (Å), forces (eV/Å, ±0.009) and work on the way back, half of force times distance (eV); atoms in the order of the SMILES, hydrogens last

CO[C@](N)(O)Cc1ccco1

atom x y z x0 y0 z0 Fx Fy Fz work
C1 2.579 1.619 -1.590 2.579 1.619 -1.590 -0.812 -0.584 0.696 0.000
O2 1.183 1.160 -1.545 1.218 1.220 -1.633 2.624 3.220 -4.554 0.343
C3 0.786 0.459 -0.539 0.786 0.459 -0.539 -1.006 -1.604 2.725 0.000
N4 0.824 1.283 0.650 0.824 1.283 0.650 -0.099 -0.157 0.592 0.000
O5 1.589 -0.661 -0.304 1.589 -0.661 -0.304 0.185 -0.528 0.310 0.000
C6 -0.593 -0.055 -0.958 -0.593 -0.055 -0.958 -0.312 -0.250 0.261 0.000
C7 -1.329 -0.744 0.130 -1.329 -0.744 0.130 -0.045 -0.003 -0.035 0.000
C8 -1.427 -2.040 0.516 -1.427 -2.040 0.516 -0.019 0.016 0.015 0.000
C9 -2.280 -2.062 1.667 -2.280 -2.062 1.667 0.008 -0.017 0.008 0.000
C10 -2.633 -0.776 1.895 -2.633 -0.776 1.895 -0.014 0.033 0.013 0.000
O11 -2.065 0.048 0.972 -2.065 0.048 0.972 -0.001 -0.027 -0.016 0.000
H12 3.239 0.754 -1.651 3.239 0.754 -1.651 -0.068 0.022 -0.008 0.000
H13 2.800 2.186 -0.687 2.800 2.186 -0.687 0.013 -0.026 -0.058 0.000
H14 2.734 2.245 -2.461 2.734 2.245 -2.461 -0.468 -0.096 -0.061 0.000
H15 0.371 0.798 1.414 0.371 0.798 1.414 0.001 0.059 0.086 0.000
H16 0.306 2.136 0.484 0.306 2.136 0.484 -0.023 -0.008 -0.014 0.000
H17 2.286 -0.378 0.294 2.286 -0.378 0.294 -0.020 -0.033 0.030 0.000
H18 -1.171 0.795 -1.318 -1.171 0.795 -1.318 0.008 0.003 0.014 0.000
H19 -0.445 -0.742 -1.789 -0.445 -0.742 -1.789 0.025 0.003 0.010 0.000
H20 -0.943 -2.872 0.038 -0.943 -2.872 0.038 0.011 -0.015 -0.003 0.000
H21 -2.588 -2.918 2.241 -2.588 -2.918 2.241 0.002 0.003 -0.002 0.000
H22 -3.256 -0.299 2.629 -3.256 -0.299 2.629 0.011 -0.011 -0.010 0.000

Sum of the work: 0.343 eV. Energy above the relaxed shape: 0.313 eV

N#C[C@H](C=O)/C=C/C1CC1

atom x y z x0 y0 z0 Fx Fy Fz work
N1 3.529 -0.619 1.225 3.469 -0.658 1.230 -7.154 -3.682 -1.317 0.283
C2 2.421 -1.189 1.051 2.418 -1.116 1.079 10.991 5.614 2.910 0.229
C3 1.195 -1.750 0.883 1.100 -1.695 0.831 -2.803 -0.167 0.068 0.127
C4 1.340 -2.551 -0.391 1.146 -2.571 -0.423 -8.597 -6.458 5.118 0.817
O5 0.471 -3.603 -0.292 0.524 -3.594 -0.516 4.910 4.456 -1.971 0.371
C6 0.139 -0.540 0.577 0.036 -0.646 0.602 -6.534 -32.136 3.322 2.081
C7 0.278 0.529 0.506 0.271 0.658 0.460 3.142 29.797 -3.154 1.983
C8 -0.631 1.716 0.159 -0.758 1.680 0.176 -2.038 -2.668 -0.779 0.171
C9 -1.106 1.947 -1.243 -1.102 2.001 -1.259 -1.185 1.643 5.784 -0.004
C10 -2.076 1.460 -0.377 -2.107 1.321 -0.373 1.565 -9.588 0.207 0.643
H11 0.795 -2.382 1.813 0.821 -2.339 1.666 0.967 1.260 -2.339 0.212
H12 1.737 -2.162 -1.235 1.749 -2.170 -1.254 1.594 0.739 -2.787 0.033
H13 -0.890 -1.188 0.662 -0.968 -1.045 0.528 2.022 2.032 -0.769 0.118
H14 1.219 0.999 0.535 1.289 1.022 0.558 1.791 0.059 0.316 0.067
H15 -0.670 2.528 0.791 -0.726 2.536 0.837 0.639 1.500 1.335 0.019
H16 -0.639 1.574 -1.938 -0.627 1.400 -2.019 4.171 -5.195 -6.864 0.755
H17 -1.317 2.844 -1.528 -1.263 3.036 -1.521 -0.663 5.879 -1.176 0.542
H18 -2.764 1.975 0.080 -2.952 1.896 -0.029 -3.707 2.922 1.703 0.140
H19 -2.388 0.184 -0.471 -2.317 0.281 -0.573 0.886 3.992 0.392 0.205

Sum of the work: 8.791 eV. Energy above the relaxed shape: 8.246 eV

CC(=O)C[C@H]1N[C@@H]1C(F)F

atom x y z x0 y0 z0 Fx Fy Fz work
C1 1.118 -1.626 -2.474 1.070 -1.656 -2.469 -2.686 -1.846 -0.091 0.092
C2 0.332 -1.216 -1.217 0.369 -1.214 -1.211 7.502 2.925 -0.735 0.140
O3 -0.692 -1.584 -0.885 -0.726 -1.633 -0.903 -6.291 -2.583 1.255 0.159
C4 1.111 -0.179 -0.333 1.104 -0.206 -0.351 -1.667 -1.627 0.927 0.019
C5 0.268 0.250 0.901 0.326 0.186 0.867 6.507 -8.475 -1.818 0.491
N6 0.570 1.532 1.341 0.555 1.548 1.374 -0.652 1.690 4.437 0.092
C7 -0.697 1.115 0.733 -0.734 1.202 0.769 -7.325 6.022 -2.423 0.354
C8 -1.968 0.984 1.580 -1.953 1.067 1.623 1.810 4.425 -0.086 0.195
F9 -2.469 2.310 1.754 -2.507 2.290 1.841 0.283 -0.964 -0.340 -0.011
F10 -1.653 0.608 2.797 -1.626 0.563 2.844 0.208 -1.080 1.394 0.060
H11 0.464 -2.394 -3.004 0.490 -2.428 -2.964 1.086 0.771 0.590 0.013
H12 2.094 -2.015 -2.268 2.068 -2.026 -2.237 0.425 -0.201 0.291 0.000
H13 1.199 -0.803 -3.129 1.190 -0.802 -3.136 0.217 1.097 -0.652 0.002
H14 1.259 0.641 -0.971 1.318 0.681 -0.952 0.589 1.371 -0.598 0.039
H15 2.051 -0.611 -0.003 2.076 -0.624 -0.079 0.254 0.074 -0.167 0.009
H16 0.170 -0.603 1.613 0.166 -0.591 1.602 -0.097 0.902 -0.432 0.008
H17 0.368 1.479 2.412 0.457 1.551 2.383 0.740 0.703 -2.235 0.091
H18 -0.927 1.711 -0.245 -0.933 1.672 -0.185 0.461 -1.567 1.679 0.080
H19 -2.786 0.484 1.207 -2.712 0.425 1.183 -1.363 -1.638 -0.996 0.010

Sum of the work: 1.842 eV. Energy above the relaxed shape: 1.760 eV

O=[N+]([O-])[C@H]1C=C1[SiH3]

atom x y z x0 y0 z0 Fx Fy Fz work
O1 -0.690 -2.138 0.617 -0.662 -2.144 0.543 0.042 -1.163 -2.991 0.115
N2 -0.297 -1.330 1.404 -0.297 -1.378 1.420 0.094 0.287 -1.581 -0.020
O3 -0.630 -1.404 2.523 -0.579 -1.467 2.606 -0.526 0.781 5.028 0.171
C4 0.548 -0.176 1.011 0.560 -0.219 1.031 0.746 -1.263 -0.891 0.023
C5 1.453 -0.498 -0.168 1.456 -0.384 -0.114 2.563 -0.385 0.871 0.005
C6 0.422 0.192 -0.461 0.388 0.317 -0.361 -2.042 2.317 0.201 0.190
Si7 -0.769 1.311 -1.434 -0.776 1.253 -1.448 1.899 -0.450 -0.668 0.011
H8 0.705 0.379 1.956 0.753 0.379 1.909 0.220 0.127 -1.131 0.032
H9 2.484 -0.836 -0.481 2.369 -0.837 -0.446 -1.673 0.227 0.554 0.106
H10 -0.345 1.035 -2.862 -0.310 1.163 -2.840 -0.226 0.630 0.572 0.043
H11 -2.042 0.739 -1.270 -2.112 0.661 -1.297 -1.338 -0.426 0.289 0.060
H12 -0.764 2.742 -0.954 -0.788 2.656 -1.002 0.239 -0.685 -0.252 0.033

Sum of the work: 0.767 eV. Energy above the relaxed shape: 0.745 eV